Computed conformers (isolated molecules, atoms numbered as in the SMILES, hydrogens last, from a machine-learned potential, ±0.4 kJ/mol):

O/N=C(/CC1CCC1)[C@H]1CO1:

conformer,shape,energy above the lowest (kJ/mol)
1,H12-O1-N2-C3 178°; N2-C3-C4-C5 103°; C3-C4-C5-C6 -65°; N2-C3-C9-C10 118°,0.0
2,H12-O1-N2-C3 179°; N2-C3-C4-C5 104°; C3-C4-C5-C6 -72°; N2-C3-C9-C10 117°,2.7
3,H12-O1-N2-C3 178°; N2-C3-C4-C5 1°; C3-C4-C5-C6 177°; N2-C3-C9-C10 122°,3.3
4,H12-O1-N2-C3 179°; N2-C3-C4-C5 95°; C3-C4-C5-C6 177°; N2-C3-C9-C10 110°,3.5
5,H12-O1-N2-C3 178°; N2-C3-C4-C5 -108°; C3-C4-C5-C6 68°; N2-C3-C9-C10 110°,4.8

O/N=C(/CC1CCC1)c1ccc(Cl)cc1:

conformer,shape,energy above the lowest (kJ/mol)
1,H16-O1-N2-C3 176°; N2-C3-C4-C5 -115°; C3-C4-C5-C6 65°; N2-C3-C9-C10 -133°,0.0
2,H16-O1-N2-C3 176°; N2-C3-C4-C5 -110°; C3-C4-C5-C6 -178°; N2-C3-C9-C10 -131°,1.4
3,H16-O1-N2-C3 176°; N2-C3-C4-C5 -114°; C3-C4-C5-C6 72°; N2-C3-C9-C10 -133°,2.7
4,H16-O1-N2-C3 176°; N2-C3-C4-C5 -117°; C3-C4-C5-C6 70°; N2-C3-C9-C10 49°,2.7

O/N=C(\CC1CCC1)c1ccc(Cl)cc1:

conformer,shape,energy above the lowest (kJ/mol)
1,H16-O1-N2-C3 178°; N2-C3-C4-C5 105°; C3-C4-C5-C6 -170°; N2-C3-C9-C10 168°,0.0
2,H16-O1-N2-C3 178°; N2-C3-C4-C5 105°; C3-C4-C5-C6 -65°; N2-C3-C9-C10 164°,0.1
3,H16-O1-N2-C3 178°; N2-C3-C4-C5 93°; C3-C4-C5-C6 -180°; N2-C3-C9-C10 12°,0.6
4,H16-O1-N2-C3 -177°; N2-C3-C4-C5 -84°; C3-C4-C5-C6 -66°; N2-C3-C9-C10 -149°,0.8
5,H16-O1-N2-C3 -178°; N2-C3-C4-C5 -79°; C3-C4-C5-C6 -177°; N2-C3-C9-C10 -6°,1.8

O/N=C(/CC1CCC1)c1ccc(F)cc1:

conformer,shape,energy above the lowest (kJ/mol)
1,H16-O1-N2-C3 176°; N2-C3-C4-C5 -116°; C3-C4-C5-C6 66°; N2-C3-C9-C10 -134°,0.0
2,H16-O1-N2-C3 176°; N2-C3-C4-C5 -111°; C3-C4-C5-C6 -178°; N2-C3-C9-C10 -129°,1.4